# Computed vibrations of C=C(C)[C@@H]1C=C[C@H](C(=O)OC)C=C1, C11H14O2 (gas phase, harmonic)

Harmonic vibrations (cm^-1): 30, 38, 52, 110, 132, 157, 172, 184, 209, 272, 298, 337, 390, 402, 433, 527, 552, 575, 589, 671, 708, 735, 758, 802, 857, 907, 914, 917, 947, 971, 997, 1002, 1012, 1023, 1042, 1060, 1073, 1118, 1184, 1186, 1209, 1220, 1228, 1266, 1308, 1317, 1352, 1370, 1403, 1415, 1440, 1453, 1478, 1485, 1496, 1501, 1509, 1687, 1697, 1734, 1794, 3018, 3026, 3035, 3066, 3097, 3131, 3139, 3148, 3158, 3161, 3180, 3184, 3186, 3228
Zero-point energy: 142.2 kcal/mol
Entropy at 298.15 K (vibrations below 60 cm^-1 counted as 60): 476.8 J/(mol K)
Rotational constants (GHz): 1.623, 0.481, 0.453